**Vibrations (calculated, isolated molecules, harmonic)**

C=CC[C@H](F)CC(=O)OC, C7H11FO2:

Harmonic vibrations (cm^-1): 25, 36, 85, 121, 143, 157, 180, 234, 288, 337, 358, 404, 472, 532, 594, 705, 731, 846, 898, 918, 941, 944, 1003, 1028, 1036, 1066, 1132, 1178, 1186, 1205, 1216, 1238, 1276, 1320, 1347, 1356, 1392, 1433, 1459, 1467, 1482, 1486, 1497, 1508, 1694, 1789, 3049, 3068, 3069, 3092, 3108, 3126, 3140, 3150, 3163, 3184, 3234
Zero-point energy: 108.8 kcal/mol
Entropy at 298.15 K (vibrations below 60 cm^-1 counted as 60): 438.9 J/(mol K)
Rotational constants (GHz): 1.871, 0.822, 0.677

CC(=O)CNC(=O)[C@H](N)C#N, C6H9N3O2:

Harmonic vibrations (cm^-1): 24, 53, 54, 86, 90, 144, 178, 242, 247, 268, 278, 373, 444, 463, 489, 554, 597, 616, 670, 779, 844, 858, 867, 939, 972, 1035, 1091, 1127, 1163, 1198, 1211, 1241, 1256, 1306, 1383, 1398, 1411, 1473, 1486, 1492, 1550, 1672, 1755, 1783, 2291, 3032, 3049, 3065, 3074, 3120, 3169, 3515, 3580, 3602
Zero-point energy: 98.2 kcal/mol
Entropy at 298.15 K (vibrations below 60 cm^-1 counted as 60): 463.6 J/(mol K)
Rotational constants (GHz): 2.738, 0.502, 0.442

CCCC(=O)Nc1ncncc1[C@H](O)Cl, C9H12ClN3O2:

Harmonic vibrations (cm^-1): 20, 48, 71, 76, 105, 119, 157, 188, 227, 236, 271, 310, 326, 334, 405, 410, 425, 503, 551, 585, 596, 634, 680, 702, 709, 730, 791, 805, 826, 885, 904, 936, 956, 983, 1012, 1075, 1104, 1115, 1124, 1174, 1198, 1222, 1242, 1262, 1269, 1298, 1306, 1324, 1358, 1379, 1410, 1422, 1434, 1466, 1480, 1493, 1500, 1509, 1515, 1531, 1611, 1631, 1756, 3036, 3037, 3060, 3081, 3098, 3120, 3123, 3124, 3167, 3198, 3568, 3609
Zero-point energy: 134.3 kcal/mol
Entropy at 298.15 K (vibrations below 60 cm^-1 counted as 60): 505.5 J/(mol K)
Rotational constants (GHz): 0.757, 0.393, 0.306

O=C(O)n1cnc(S(=O)(=O)C/N=C\[C@H]2CCCCNCC2)n1, C12H19N5O4S:

Harmonic vibrations (cm^-1): 7, 16, 23, 36, 50, 84, 91, 112, 129, 160, 184, 203, 214, 228, 238, 253, 264, 286, 318, 336, 349, 362, 396, 418, 461, 467, 491, 509, 515, 551, 588, 598, 620, 633, 659, 711, 738, 749, 770, 770, 787, 833, 846, 864, 890, 903, 915, 952, 963, 966, 1002, 1005, 1013, 1030, 1031, 1066, 1096, 1116, 1138, 1164, 1166, 1174, 1178, 1209, 1214, 1226, 1240, 1270, 1286, 1290, 1299, 1302, 1309, 1326, 1334, 1347, 1370, 1372, 1388, 1399, 1402, 1407, 1410, 1422, 1423, 1425, 1455, 1478, 1480, 1481, 1493, 1498, 1505, 1508, 1516, 1523, 1701, 1896, 2940, 2993, 3020, 3022, 3033, 3039, 3046, 3054, 3061, 3068, 3072, 3076, 3085, 3095, 3121, 3126, 3286, 3566, 3656
Zero-point energy: 209.1 kcal/mol
Entropy at 298.15 K (vibrations below 60 cm^-1 counted as 60): 622.9 J/(mol K)
Rotational constants (GHz): 0.628, 0.110, 0.104

NC(=O)[C@H](N)Sc1ncncn1, C5H7N5OS:

Harmonic vibrations (cm^-1): 51, 75, 98, 130, 161, 197, 275, 298, 333, 353, 372, 443, 458, 490, 510, 603, 646, 684, 703, 772, 788, 805, 822, 851, 981, 998, 1045, 1125, 1147, 1152, 1185, 1228, 1240, 1260, 1271, 1340, 1422, 1428, 1444, 1558, 1604, 1628, 1640, 1782, 3108, 3188, 3195, 3516, 3537, 3627, 3700
Zero-point energy: 87.6 kcal/mol
Entropy at 298.15 K (vibrations below 60 cm^-1 counted as 60): 438.2 J/(mol K)
Rotational constants (GHz): 1.830, 0.515, 0.448

O=c1cc(-c2ccccc2)cc[nH]1, C11H9NO:

Harmonic vibrations (cm^-1): 57, 87, 115, 174, 252, 294, 344, 412, 426, 472, 527, 555, 619, 624, 638, 706, 710, 738, 749, 767, 795, 860, 884, 894, 940, 951, 992, 1006, 1008, 1017, 1031, 1057, 1103, 1122, 1174, 1202, 1221, 1267, 1276, 1309, 1352, 1361, 1437, 1482, 1506, 1538, 1576, 1628, 1652, 1674, 1748, 3180, 3184, 3193, 3201, 3210, 3214, 3217, 3237, 3617
Zero-point energy: 109.5 kcal/mol
Entropy at 298.15 K (vibrations below 60 cm^-1 counted as 60): 412.8 J/(mol K)
Rotational constants (GHz): 2.168, 0.451, 0.386